# Bond lengths and angles of Cc1ccnc2c(N)cnc(/C=N/O)c12 (calculated, isolated molecules, atoms numbered as in the SMILES, hydrogens last)

| bond | length (Å) |
| --- | --- |
| C1-C2 | 1.501 |
| C2:C3 | 1.376 |
| C3:C4 | 1.404 |
| C4:N5 | 1.312 |
| N5:C6 | 1.359 |
| C6:C7 | 1.426 |
| C7-N8 | 1.373 |
| C7:C9 | 1.379 |
| C9:N10 | 1.344 |
| N10:C11 | 1.321 |
| C11-C12 | 1.471 |
| C12=N13 | 1.275 |
| N13-O14 | 1.402 |
| C11:C15 | 1.433 |
| C15:C2 | 1.430 |
| C15:C6 | 1.419 |

| angle | value (degrees) |
| --- | --- |
| C1-C2-C3 | 118.1 |
| C1-C2-C15 | 124.7 |
| C3-C2-C15 | 117.1 |
| C2-C3-C4 | 121.1 |
| C3-C4-N5 | 123.4 |
| C4-N5-C6 | 116.8 |
| N5-C6-C7 | 115.9 |
| N5-C6-C15 | 124.4 |
| C7-C6-C15 | 119.6 |
| C6-C7-N8 | 119.0 |
| C6-C7-C9 | 117.6 |
| N8-C7-C9 | 123.4 |
| C7-C9-N10 | 123.2 |
| C9-N10-C11 | 120.2 |